Computed enthalpies of isomers (gas phase, 298.15 K, ±0.011 eV)

C12H21FN2O2S

isomer,relative enthalpy (eV)
O=C(O)N1[C@@H](CNC2CCCCCC2)CS[C@@H]1F,0.000
O=C(O)N1[C@@H](CNC2CCCCCC2)CS[C@H]1F,0.004

C8H10N4S

isomer,relative enthalpy (eV)
C(=N\[C@@H]1NCCS1)/c1ncccn1,0.000
C(=N/[C@@H]1NCCS1)/c1ncccn1,0.038